**Conformers (computed, gas phase, atoms numbered as in the SMILES, hydrogens last, ±0.1 kcal/mol)**

OCCCSCS:

conformer: shape, ΔE (kcal/mol)
1: H8-O1-C2-C3 178°; O1-C2-C3-C4 -62°; C2-C3-C4-S5 179°; C3-C4-S5-C6 65°; C4-S5-C6-S7 57°, 0.00
2: H8-O1-C2-C3 -87°; O1-C2-C3-C4 61°; C2-C3-C4-S5 69°; C3-C4-S5-C6 -132°; C4-S5-C6-S7 75°, 0.04
3: H8-O1-C2-C3 -67°; O1-C2-C3-C4 79°; C2-C3-C4-S5 -56°; C3-C4-S5-C6 -62°; C4-S5-C6-S7 -174°, 0.28
4: H8-O1-C2-C3 62°; O1-C2-C3-C4 -77°; C2-C3-C4-S5 62°; C3-C4-S5-C6 65°; C4-S5-C6-S7 -112°, 0.48
5: H8-O1-C2-C3 -67°; O1-C2-C3-C4 -61°; C2-C3-C4-S5 175°; C3-C4-S5-C6 178°; C4-S5-C6-S7 -67°, 0.82

CN1[C@@H](CCc2ccccc2)C[C@@H]2CNCO[C@@H]21:

1: N2-C3-C4-C5 44°; C3-C4-C5-C6 67°; C4-C5-C6-C7 -111°; C12 on C13 axial; N2 on C18 equatorial, 0.00
2: N2-C3-C4-C5 55°; C3-C4-C5-C6 -179°; C4-C5-C6-C7 -98°; C12 on C13 axial; N2 on C18 equatorial, 0.08
3: N2-C3-C4-C5 -175°; C3-C4-C5-C6 179°; C4-C5-C6-C7 -91°; C12 on C13 axial; N2 on C18 equatorial, 0.18
4: N2-C3-C4-C5 -162°; C3-C4-C5-C6 -66°; C4-C5-C6-C7 103°; C12 on C13 axial; N2 on C18 equatorial, 0.44
5: N2-C3-C4-C5 -180°; C3-C4-C5-C6 60°; C4-C5-C6-C7 70°; C12 on C13 equatorial; N2 on C18 axial, 0.62

CN1[C@@H](CCc2ccccc2)C[C@H]2CNCO[C@H]21:

1: N2-C3-C4-C5 -177°; C3-C4-C5-C6 60°; C4-C5-C6-C7 69°; C12 on C13 equatorial; N2 on C18 axial, 0.00
2: N2-C3-C4-C5 53°; C3-C4-C5-C6 180°; C4-C5-C6-C7 92°; C12 on C13 equatorial; N2 on C18 axial, 0.26
3: N2-C3-C4-C5 -164°; C3-C4-C5-C6 -66°; C4-C5-C6-C7 108°; C12 on C13 equatorial; N2 on C18 axial, 0.57
4: N2-C3-C4-C5 -58°; C3-C4-C5-C6 -175°; C4-C5-C6-C7 90°; C12 on C13 equatorial; N2 on C18 axial, 1.42
5: N2-C3-C4-C5 52°; C3-C4-C5-C6 -178°; C4-C5-C6-C7 -9°; C12 on C13 equatorial; N2 on C18 axial, 1.44

C1C[C@@H]2CC[C@@H]3CC[C@@H]3[C@H]2O1:

1: differs in other angles, 0.00
2: differs in other angles, 2.69

C1C[C@@H]2CC[C@@H]3CC[C@H]3[C@@H]2O1:

1: C2 on C3 axial; C7 on C6 equatorial; C8 on C9 equatorial; O11 on C10 equatorial, 0.00
2: differs in other angles, 1.08

CC(=O)[C@@H]1C(=O)OC[C@@H]1S:

1: C1-C2-C4-C5 -88°; C8-C9-S10-H18 -61°, 0.00
2: C1-C2-C4-C5 -83°; C8-C9-S10-H18 110°, 1.47
3: C1-C2-C4-C5 -36°; C8-C9-S10-H18 -177°, 1.75
4: C1-C2-C4-C5 10°; C8-C9-S10-H18 -44°, 2.88